Reaction enthalpies from bond strengths, computed (gas phase, 298.15 K, bond dissociation enthalpies in kJ/mol, from a machine-learned potential, ±2 kJ/mol)

C#CCC(C=O)OC + hydrogen bromide, Br → C#CCBr + COCC=O: ΔH 40.0 kJ/mol
  broken: C-C in C#CCC(C=O)OC 258.7, Br-H in hydrogen bromide, Br 364.7
  formed: C-Br in C#CCBr 236.6, C-H in COCC=O 346.8

C#CCC(C=O)c1ccc(OC)cc1 + hydrogen peroxide, OO → water, O + C#CCC(C(=O)O)c1ccc(OC)cc1: ΔH -366.0 kJ/mol
  broken: H-C in C#CCC(C=O)c1ccc(OC)cc1 377.9, O-O in hydrogen peroxide, OO 209.5
  formed: H-O in water, O 496.4, C-O in C#CCC(C(=O)O)c1ccc(OC)cc1 457.0

C=C(C)C(C=O)CCl + water, O → formic acid, O=CO + C=C(C)CCCl: ΔH -33.7 kJ/mol
  broken: C-C in C=C(C)C(C=O)CCl 287.5, O-H in water, O 496.4
  formed: C-O in formic acid, O=CO 456.8, C-H in C=C(C)CCCl 360.8